Calculated electron affinities of radicals (isolated molecules, 298.15 K, ±0.5 kcal/mol)

{"radical": "N#C[CH]C1NC1O", "anion": "N#C[CH-]C1NC1O", "electron_affinity_kcal_per_mol": 42.9}
{"radical": "N#CCC1[N]C1O", "anion": "N#CCC1[N-]C1O", "electron_affinity_kcal_per_mol": 49.3}
{"radical": "N#CCC1NC1[O]", "anion": "N#CCC1NC1[O-]", "electron_affinity_kcal_per_mol": 58.1}
{"radical": "[NH]c1ncccc1[N+](=O)[O-]", "anion": "[NH-]c1ncccc1[N+](=O)[O-]", "electron_affinity_kcal_per_mol": 70.2}
{"radical": "O=C1OCC[C]1Oc1ccccc1", "anion": "O=C1OCC[C-]1Oc1ccccc1", "electron_affinity_kcal_per_mol": 42.5}
{"radical": "C=COC[CH]C(=O)O", "anion": "C=COC[CH-]C(=O)O", "electron_affinity_kcal_per_mol": 49.3}
{"radical": "C=COCCC([O])=O", "anion": "C=COCCC(=O)[O-]", "electron_affinity_kcal_per_mol": 83.2}
{"radical": "CO[C]1CC(Br)OC1=O", "anion": "CO[C-]1CC(Br)OC1=O", "electron_affinity_kcal_per_mol": 42.8}